## Conformers (calculated, isolated molecules, atoms numbered as in the SMILES, hydrogens last, machine-learned potential, ±0.1 kcal/mol)

### O=C1NC(=O)[C@H](Oc2ccccc2)[C@H]1[C@@H]1CO1

| conformer | shape | relative energy (kcal/mol) |
| --- | --- | --- |
| 1 | C4-C6-O7-C8 93°; C6-O7-C8-C9 -24°; C6-C14-C15-C16 139° | 0.00 |
| 2 | C4-C6-O7-C8 91°; C6-O7-C8-C9 162°; C6-C14-C15-C16 143° | 0.38 |
| 3 | C4-C6-O7-C8 152°; C6-O7-C8-C9 0°; C6-C14-C15-C16 126° | 1.00 |
| 4 | C4-C6-O7-C8 91°; C6-O7-C8-C9 163°; C6-C14-C15-C16 28° | 1.32 |
| 5 | C4-C6-O7-C8 169°; C6-O7-C8-C9 -15°; C6-C14-C15-C16 132° | 1.39 |

### O=C1NC(=O)[C@H](Oc2ccccc2)[C@@H]1[C@H]1CO1

| conformer | shape | relative energy (kcal/mol) |
| --- | --- | --- |
| 1 | C4-C6-O7-C8 162°; C6-O7-C8-C9 -175°; C6-C14-C15-C16 -147° | 0.00 |
| 2 | C4-C6-O7-C8 92°; C6-O7-C8-C9 156°; C6-C14-C15-C16 -148° | 0.15 |
| 3 | C4-C6-O7-C8 95°; C6-O7-C8-C9 -26°; C6-C14-C15-C16 77° | 1.64 |
| 4 | C4-C6-O7-C8 163°; C6-O7-C8-C9 -178°; C6-C14-C15-C16 99° | 1.67 |

### O=C1NC(=O)[C@H](S)[C@H]1[C@@H]1CO1

| conformer | shape | relative energy (kcal/mol) |
| --- | --- | --- |
| 1 | C4-C6-S7-H14 52°; C6-C8-C9-C10 141° | 0.00 |
| 2 | C4-C6-S7-H14 51°; C6-C8-C9-C10 139° | 0.05 |
| 3 | C4-C6-S7-H14 55°; C6-C8-C9-C10 29° | 0.78 |
| 4 | C4-C6-S7-H14 179°; C6-C8-C9-C10 138° | 2.02 |
| 5 | C4-C6-S7-H14 48°; C6-C8-C9-C10 -81° | 2.36 |

### O=C1NC(=O)[C@H](S)[C@@H]1[C@@H]1CO1

| conformer | shape | relative energy (kcal/mol) |
| --- | --- | --- |
| 1 | C4-C6-S7-H14 49°; C6-C8-C9-C10 148° | 0.00 |
| 2 | C4-C6-S7-H14 -174°; C6-C8-C9-C10 136° | 0.60 |
| 3 | C4-C6-S7-H14 -54°; C6-C8-C9-C10 147° | 1.53 |
| 4 | C4-C6-S7-H14 53°; C6-C8-C9-C10 -112° | 2.26 |
| 5 | C4-C6-S7-H14 -63°; C6-C8-C9-C10 -117° | 3.65 |